Enthalpies of homolysis (calculated, gas phase, 298.15 K, some bonds left out, ±0.02 eV):

CSc1cnc(C(=O)O)nc1:

bond  radicals formed               enthalpy of homolysis (eV)
O-H   CSc1cnc(C([O])=O)nc1 + [H]    4.765
C-H   CSc1[c]nc(C(=O)O)nc1 + [H]    4.603
C-C   CSc1cn[c]nc1 + O=[C]O         4.333
C-H   [CH2]Sc1cnc(C(=O)O)nc1 + [H]  4.133
C-S   C[S] + O=C(O)c1nc[c]cn1       3.845
C-S   [CH3] + O=C(O)c1ncc([S])cn1   3.037

CSc1cnc(C(C)(C)C)nc1:

bond  radicals formed                 enthalpy of homolysis (eV)
C-H   CSc1[c]nc(C(C)(C)C)nc1 + [H]    4.520
C-H   [CH2]C(C)(C)c1ncc(SC)cn1 + [H]  4.409
C-C   CSc1cn[c]nc1 + C[C](C)C         4.276
C-H   [CH2]Sc1cnc(C(C)(C)C)nc1 + [H]  4.066
C-S   C[S] + CC(C)(C)c1nc[c]cn1       3.752
C-C   CSc1cnc([C](C)C)nc1 + [CH3]     3.206
C-S   [CH3] + CC(C)(C)c1ncc([S])cn1   2.886